Geometry, computed (isolated molecules, Å, at the energy minimum):

32
C8H19NO2SSi
H -1.884 2.624 1.211
H 0.689 -1.154 2.990
C 2.485 -1.571 1.802
O -1.289 -1.562 -1.780
H 2.920 -2.574 -0.099
H -2.428 0.961 1.439
C 2.073 -2.265 0.512
H -3.268 -0.770 -3.624
H 1.572 2.439 1.361
H 0.978 3.123 -0.147
H -1.308 1.919 -1.642
H 0.741 -1.612 -0.919
H 2.757 -2.271 2.589
C 1.242 2.190 0.352
H -3.039 0.989 -3.422
C -2.553 0.017 -3.395
H 0.021 0.819 -2.092
C 0.386 -0.703 0.879
H 1.464 -3.150 0.741
H 1.559 0.281 2.481
C 1.252 -0.717 2.167
H -0.468 -1.377 1.029
C -1.563 1.620 1.496
H -1.223 1.662 2.532
O -3.109 -0.145 -0.867
H 3.341 -0.927 1.606
H -1.710 -0.026 -4.078
Si -0.200 1.007 0.388
H 2.080 1.738 -0.179
S -1.988 -0.304 -1.751
N 1.294 -1.228 -0.162
C -0.825 0.966 -1.417

Structure: C[Si](C)(CS(C)(=O)=O)[C@@H]1CCCN1

28
C11H11BBrNO3
H 0.347 0.623 -3.721
C 2.095 1.113 0.937
C -0.728 -1.225 0.298
H -1.945 1.314 -4.397
O -1.179 2.489 -2.869
C -1.656 1.241 -3.345
C -0.196 -0.035 -1.758
H 1.392 1.383 -1.652
C 0.302 -0.526 0.980
N 1.575 -0.051 2.967
H -0.826 -0.693 -3.690
H 1.058 -1.122 4.721
O 0.333 -1.756 4.638
H -1.318 -1.950 0.837
H 2.706 1.843 0.425
H -1.450 -3.066 3.714
H -1.905 3.114 -2.862
C 2.287 0.835 2.264
C 0.600 -0.727 2.356
C 1.074 0.420 0.255
B -0.115 -1.724 3.363
C 0.805 0.648 -1.117
O -1.143 -2.530 2.979
Br 3.649 1.741 3.217
H -2.525 0.910 -2.769
C -0.962 -0.980 -1.029
H -1.747 -1.522 -1.541
C -0.527 0.234 -3.198

Structure: OCCc1ccc2c(B(O)O)nc(Br)cc2c1